## Tautomers, calculated (gas phase, 298.15 K, machine-learned potential, ±0.02 eV)

tautomer A	tautomer B	ΔH (A to B) (eV)	ΔG (A to B) (eV)
O=CC1CC=C(O)C(c2ccccc2)C1	O=CC1CCC(=O)C(c2ccccc2)C1	-0.351	-0.349
OC=C1CCC(O)=C(c2ccccc2)C1	O=CC1CCC(=O)C(c2ccccc2)C1	-0.541	-0.536
O=C1CCC(=CO)CC1c1ccccc1	O=CC1CCC(=O)C(c2ccccc2)C1	-0.325	-0.307
O=CC1CCC(O)=C(c2ccccc2)C1	O=CC1CCC(=O)C(c2ccccc2)C1	-0.192	-0.197
OC=C1CC=C(O)CC1	O=CC1CCC(=O)CC1	-0.725	-0.721
O=CC1CC=C(O)CC1	O=CC1CCC(=O)CC1	-0.383	-0.385
O=C1CCC(=CO)CC1	O=CC1CCC(=O)CC1	-0.330	-0.324
O=CC1=C(O)CCCC1	O=CC1CCCCC1=O	0.194	0.148
OC=C1CCCC=C1O	O=CC1CCCCC1=O	-0.451	-0.480
O=C1CCCCC1=CO	O=CC1CCCCC1=O	0.154	0.112
O=CC1CCCC=C1O	O=CC1CCCCC1=O	-0.366	-0.375
C#CC1C(=O)N=C(O)C1CF	C#CC1C(=O)NC(=O)C1CF	-0.708	-0.711
C#CC1C(O)=NC(O)=C1CF	C#CC1C(=O)NC(=O)C1CF	-1.367	-1.342
C#CC1=C(O)N=C(O)C1CF	C#CC1C(=O)NC(=O)C1CF	-1.133	-1.127
C#CC1=C(O)NC(=O)C1CF	C#CC1C(=O)NC(=O)C1CF	-0.638	-0.616